Bond strengths, computed (isolated molecules, 298.15 K, some bonds left out, from a machine-learned potential, ±0.5 kcal/mol):

**CC(=O)OCNC(=O)OC[N+](=O)[O-]**

bond	radicals formed	bond dissociation enthalpy (kcal/mol)
N-H	CC(=O)OC[N]C(=O)OC[N+](=O)[O-] + [H] (hydrogen atom)	112.9
C-N	CC(=O)OC[NH] + O=[C]OC[N+](=O)[O-]	108.3
C-N	[CH2]OC(C)=O + [NH]C(=O)OC[N+](=O)[O-]	101.5
C-O	C[C]=O (acetyl radical) + [O]CNC(=O)OC[N+](=O)[O-]	101.1
C-H	[CH2]C(=O)OCNC(=O)OC[N+](=O)[O-] + [H] (hydrogen atom)	100.0
C-O	CC(=O)OCN[C]=O + [O]C[N+](=O)[O-]	99.8
C-H	CC(=O)O[CH]NC(=O)OC[N+](=O)[O-] + [H] (hydrogen atom)	99.3
C-H	CC(=O)OCNC(=O)O[CH][N+](=O)[O-] + [H] (hydrogen atom)	97.7
C-C	[CH3] (methyl radical) + O=[C]OCNC(=O)OC[N+](=O)[O-]	95.8
C-O	CC(=O)OCNC([O])=O + [CH2][N+](=O)[O-]	88.7
C-O	CC([O])=O + [CH2]NC(=O)OC[N+](=O)[O-]	86.9
C-N	[CH2]OC(=O)NCOC(C)=O + O=[N+][O-]	59.3

**COP(=O)(OC)c1ncccc1CO**

bond	radicals formed	bond dissociation enthalpy (kcal/mol)
C-H	COP(=O)(OC)c1nc[c]cc1CO + [H] (hydrogen atom)	113.1
C-H	COP(=O)(OC)c1ncc[c]c1CO + [H] (hydrogen atom)	112.4
O-P	C[O] (methoxy radical) + CO[P](=O)c1ncccc1CO	110.9
O-H	COP(=O)(OC)c1ncccc1C[O] + [H] (hydrogen atom)	108.2
C-H	COP(=O)(OC)c1n[c]ccc1CO + [H] (hydrogen atom)	107.9
C-C	COP(=O)(OC)c1[c]cccn1 + [CH2]O	104.6
C-H	[CH2]OP(=O)(OC)c1ncccc1CO + [H] (hydrogen atom)	100.2
C-P	CO[P](=O)OC + OCc1[c]nccc1	99.1
C-O	[CH3] (methyl radical) + COP([O])(=O)c1ncccc1CO	93.7
C-O	[CH2]c1cccnc1P(=O)(OC)OC + [OH] (hydroxyl radical)	86.3
C-H	COP(=O)(OC)c1ncccc1[CH]O + [H] (hydrogen atom)	80.0

**C=CN1CCC(C(C)C)CC1**

bond	radicals formed	bond dissociation enthalpy (kcal/mol)
C-H	[CH]=CN1CCC(C(C)C)CC1 + [H] (hydrogen atom)	112.3
C-H	C=[C]N1CCC(C(C)C)CC1 + [H] (hydrogen atom)	107.0
C-H	[CH2]C(C)C1CCN(C=C)CC1 + [H] (hydrogen atom)	101.4
C-H	C=CN1C[CH]C(C(C)C)CC1 + [H] (hydrogen atom)	99.9
C-H	C=CN1CC[C](C(C)C)CC1 + [H] (hydrogen atom)	97.5
C-N	[CH]=C (vinyl radical) + CC(C)C1CC[N]CC1	97.0
C-H	C=CN1CCC([C](C)C)CC1 + [H] (hydrogen atom)	96.6
C-H	C=CN1[CH]CC(C(C)C)CC1 + [H] (hydrogen atom)	91.0
C-C	C=CN1CCC([CH]C)CC1 + [CH3] (methyl radical)	87.3
C-C	C=CN1CC[CH]CC1 + C[CH]C (isopropyl radical)	86.4

**CC(C)(C=O)CC1CC1**

bond	radicals formed	bond dissociation enthalpy (kcal/mol)
C-H	CC(C)(C=O)CC1[CH]C1 + [H] (hydrogen atom)	108.9
C-H	CC(C)(C=O)C[C]1CC1 + [H] (hydrogen atom)	106.1
C-H	[CH2]C(C)(C=O)CC1CC1 + [H] (hydrogen atom)	101.5
C-C	[CH2]C(C)(C)C=O + [CH]1CC1	98.0
C-H	CC(C)([CH]C1CC1)C=O + [H] (hydrogen atom)	96.2
C-H	CC(C)([C]=O)CC1CC1 + [H] (hydrogen atom)	88.8
C-C	C[C](C)CC1CC1 + [CH]=O (formyl radical)	81.4
C-C	[CH3] (methyl radical) + C[C](C=O)CC1CC1	76.4
C-C	C[C](C)C=O + [CH2]C1CC1	72.8

**CN(CC1CO1)C(=O)Cc1ccc(N)cc1**

bond	radicals formed	bond dissociation enthalpy (kcal/mol)
C-H	CN(CC1CO1)C(=O)Cc1c[c]c(N)cc1 + [H] (hydrogen atom)	113.1
C-H	CN(CC1CO1)C(=O)Cc1[c]cc(N)cc1 + [H] (hydrogen atom)	112.9
C-N	CN(CC1CO1)C(=O)Cc1cc[c]cc1 + [NH2] (amino radical)	104.0
C-H	CN(CC1[CH]O1)C(=O)Cc1ccc(N)cc1 + [H] (hydrogen atom)	103.7
C-H	CN(C[C]1CO1)C(=O)Cc1ccc(N)cc1 + [H] (hydrogen atom)	102.1
C-C	[CH2]C(=O)N(C)CC1CO1 + Nc1cc[c]cc1	100.7
C-H	[CH2]N(CC1CO1)C(=O)Cc1ccc(N)cc1 + [H] (hydrogen atom)	93.8
C-H	CN([CH]C1CO1)C(=O)Cc1ccc(N)cc1 + [H] (hydrogen atom)	93.4
C-N	C[N]CC1CO1 + Nc1ccc(C[C]=O)cc1	92.4
C-N	[CH3] (methyl radical) + Nc1ccc(CC(=O)[N]CC2CO2)cc1	91.0
N-H	CN(CC1CO1)C(=O)Cc1ccc([NH])cc1 + [H] (hydrogen atom)	90.5
C-C	[CH2]N(C)C(=O)Cc1ccc(N)cc1 + [CH]1CO1	89.3
C-N	C[N]C(=O)Cc1ccc(N)cc1 + [CH2]C1CO1	87.8
C-H	CN(CC1CO1)C(=O)[CH]c1ccc(N)cc1 + [H] (hydrogen atom)	84.4
C-C	CN([C]=O)CC1CO1 + [CH2]c1ccc(N)cc1	73.2

**COOCCC(C)C**

bond	radicals formed	bond dissociation enthalpy (kcal/mol)
C-H	[CH2]C(C)CCOOC + [H] (hydrogen atom)	101.7
C-H	COOC[CH]C(C)C + [H] (hydrogen atom)	99.7
C-H	COOCC[C](C)C + [H] (hydrogen atom)	96.5
C-C	[CH2]COOC + C[CH]C (isopropyl radical)	88.5
C-C	C[CH]CCOOC + [CH3] (methyl radical)	87.8
C-O	CO[O] + [CH2]CC(C)C	68.8
C-O	[CH3] (methyl radical) + CC(C)CCO[O]	66.3
O-O	C[O] (methoxy radical) + CC(C)CC[O]	38.3

**COC(C)O**

bond	radicals formed	bond dissociation enthalpy (kcal/mol)
O-H	COC(C)[O] + [H] (hydrogen atom)	106.1
C-H	[CH2]C(O)OC + [H] (hydrogen atom)	103.2
C-O	C[CH]OC + [OH] (hydroxyl radical)	99.2
C-H	[CH2]OC(C)O + [H] (hydrogen atom)	97.0
C-H	CO[C](C)O + [H] (hydrogen atom)	96.4
C-O	C[O] (methoxy radical) + C[CH]O	90.8
C-C	CO[CH]O + [CH3] (methyl radical)	89.9
C-O	[CH3] (methyl radical) + CC([O])O	83.8

**CCc1cocc1Cl**

bond	radicals formed	bond dissociation enthalpy (kcal/mol)
C-H	CCc1co[c]c1Cl + [H] (hydrogen atom)	121.2
C-H	CCc1[c]occ1Cl + [H] (hydrogen atom)	119.8
C-C	[CH2]C (ethyl radical) + Clc1[c]coc1	111.8
C-H	[CH2]Cc1cocc1Cl + [H] (hydrogen atom)	102.2
C-Cl	CCc1[c]coc1 + [Cl] (chlorine atom)	101.5
C-H	C[CH]c1cocc1Cl + [H] (hydrogen atom)	88.6
C-C	[CH3] (methyl radical) + [CH2]c1cocc1Cl	78.9